Bond strengths, computed (gas phase, 298.15 K, machine-learned potential, ±2 kJ/mol)

**NCNc1cccc(F)c1**

bond	radicals formed	bond dissociation enthalpy (kJ/mol)
C-F	NCNc1c[c]ccc1 + fluorine atom, [F]	530.2
C-H	NCNc1cc[c]c(F)c1 + hydrogen atom, [H]	486.5
C-H	NCNc1[c]c(F)ccc1 + hydrogen atom, [H]	480.4
C-H	NCNc1[c]ccc(F)c1 + hydrogen atom, [H]	474.5
C-H	NCNc1c[c]cc(F)c1 + hydrogen atom, [H]	471.7
N-H	[NH]CNc1cccc(F)c1 + hydrogen atom, [H]	425.9
C-N	[NH]CN + Fc1c[c]ccc1	422.4
C-H	N[CH]Nc1cccc(F)c1 + hydrogen atom, [H]	378.7
N-H	NC[N]c1cccc(F)c1 + hydrogen atom, [H]	374.3
C-N	amino radical, [NH2] + [CH2]Nc1cccc(F)c1	335.4
C-N	[CH2]N + [NH]c1cccc(F)c1	293.5

**NCNc1cccc(N)c1**

bond	radicals formed	bond dissociation enthalpy (kJ/mol)
C-H	NCNc1cc[c]c(N)c1 + hydrogen atom, [H]	478.3
C-H	NCNc1[c]ccc(N)c1 + hydrogen atom, [H]	473.4
C-H	NCNc1[c]c(N)ccc1 + hydrogen atom, [H]	471.8
C-H	NCNc1c[c]cc(N)c1 + hydrogen atom, [H]	469.8
C-N	NCNc1c[c]ccc1 + amino radical, [NH2]	435.5
N-H	[NH]CNc1cccc(N)c1 + hydrogen atom, [H]	425.4
C-N	[NH]CN + Nc1c[c]ccc1	420.1
C-H	N[CH]Nc1cccc(N)c1 + hydrogen atom, [H]	379.4
N-H	[NH]c1cccc(NCN)c1 + hydrogen atom, [H]	379.3
N-H	NC[N]c1cccc(N)c1 + hydrogen atom, [H]	371.2
C-N	amino radical, [NH2] + [CH2]Nc1cccc(N)c1	335.1
C-N	[CH2]N + [NH]c1cccc(N)c1	289.5

**NCNc1cccc(O)c1**

bond	radicals formed	bond dissociation enthalpy (kJ/mol)
C-H	NCNc1cc[c]c(O)c1 + hydrogen atom, [H]	478.8
C-H	NCNc1[c]c(O)ccc1 + hydrogen atom, [H]	478.6
C-H	NCNc1[c]ccc(O)c1 + hydrogen atom, [H]	473.7
C-H	NCNc1c[c]cc(O)c1 + hydrogen atom, [H]	470.6
C-O	NCNc1c[c]ccc1 + hydroxyl radical, [OH]	467.3
N-H	[NH]CNc1cccc(O)c1 + hydrogen atom, [H]	425.7
C-N	[NH]CN + Oc1c[c]ccc1	421.9
C-H	N[CH]Nc1cccc(O)c1 + hydrogen atom, [H]	380.3
N-H	NC[N]c1cccc(O)c1 + hydrogen atom, [H]	374.0
O-H	NCNc1cccc([O])c1 + hydrogen atom, [H]	363.0
C-N	amino radical, [NH2] + [CH2]Nc1cccc(O)c1	335.6
C-N	[CH2]N + [NH]c1cccc(O)c1	290.2